Proton affinities (calculated, isolated molecules, 298.15 K, from a machine-learned potential, ±0.5 kcal/mol):

C#CCC=CCOC

| ion formed | atom | proton affinity (kcal/mol) |
| --- | --- | --- |
| C#CCC=CC[OH+]C | O | 197.2 |

Sc1nc(C2CC2)co1

| ion formed | atom | proton affinity (kcal/mol) |
| --- | --- | --- |
| Sc1[nH+]c(C2CC2)co1 | N | 219.8 |
| [SH2+]c1nc(C2CC2)co1 | S | 177.2 |

ONc1nccs1

| ion formed | atom | proton affinity (kcal/mol) |
| --- | --- | --- |
| ONc1[nH+]ccs1 | N | 220.6 |
| O[NH2+]c1nccs1 | N | 197.5 |

CC1CCC(N)C(S)O1

| ion formed | atom | proton affinity (kcal/mol) |
| --- | --- | --- |
| CC1CCC([NH3+])C(S)O1 | N | 222.6 |
| CC1CCC(N)C(S)[OH+]1 | O | 205.9 |

CSCC=NCC(C)=O

| ion formed | atom | proton affinity (kcal/mol) |
| --- | --- | --- |
| CSCC=[NH+]CC(C)=O | N | 225.8 |
| C[SH+]CC=NCC(C)=O | S | 204.4 |

C#CCC(=O)N=[N+]=[N-]

| ion formed | atom | proton affinity (kcal/mol) |
| --- | --- | --- |
| C#CCC(=[OH+])N=[N+]=[N-] | O | 196.3 |

C=COCCN

| ion formed | atom | proton affinity (kcal/mol) |
| --- | --- | --- |
| C=COCC[NH3+] | N | 219.4 |